# Bonds broken and formed (calculated, isolated molecules, 298.15 K, bond dissociation enthalpies in kcal/mol, from a machine-learned potential, ±0.5 kcal/mol)

CC(=O)c1nccc(C#N)n1 + chloromethane (CCl) -> methane (C) + CC(=O)c1nc(Cl)cc(C#N)n1; broken H-C in CC(=O)c1nccc(C#N)n1 107.3, C-Cl in chloromethane (CCl) 83.6; formed H-C in methane (C) 104.7, C-Cl in CC(=O)c1nc(Cl)cc(C#N)n1 91.5; ΔH 190.9 - 196.2 = -5.3 kcal/mol

CCC(=O)CC(C)=O + ammonia (N) -> acetamide (CC(N)=O) + 2-butanone (CCC(C)=O); broken C-C in CCC(=O)CC(C)=O 77.5, N-H in ammonia (N) 107.2; formed C-N in acetamide (CC(N)=O) 98.0, C-H in 2-butanone (CCC(C)=O) 96.4; ΔH 184.7 - 194.4 = -9.7 kcal/mol